## Effects of one substituent, computed (gas phase, 298.15 K, machine-learned potential, ±2 kJ/mol)

### Addition of methanol to the carbonyl group with CO

{"substituent": "chloro", "molecule": "O=C(CCl)COO", "product": "COC(O)(CCl)COO", "reaction_enthalpy_kj_per_mol": -45}
{"substituent": "cyclopropyl", "molecule": "O=C(COO)CC1CC1", "product": "COC(O)(COO)CC1CC1", "reaction_enthalpy_kj_per_mol": -43}
{"substituent": "trifluoromethyl", "molecule": "O=C(COO)CC(F)(F)F", "product": "COC(O)(COO)CC(F)(F)F", "reaction_enthalpy_kj_per_mol": -41}
{"substituent": "phenyl", "molecule": "O=C(COO)Cc1ccccc1", "product": "COC(O)(COO)Cc1ccccc1", "reaction_enthalpy_kj_per_mol": -39}
{"substituent": "H", "molecule": "CC(=O)COO", "product": "COC(C)(O)COO", "reaction_enthalpy_kj_per_mol": -39}
{"substituent": "vinyl", "molecule": "C=CCC(=O)COO", "product": "C=CCC(O)(COO)OC", "reaction_enthalpy_kj_per_mol": -39}
{"substituent": "methylsulfonyl", "molecule": "CS(=O)(=O)CC(=O)COO", "product": "COC(O)(COO)CS(C)(=O)=O", "reaction_enthalpy_kj_per_mol": -38}
{"substituent": "isopropyl", "molecule": "CC(C)CC(=O)COO", "product": "COC(O)(COO)CC(C)C", "reaction_enthalpy_kj_per_mol": -26}

### Bond dissociation enthalpy

{"substituent": "2-furyl", "molecule": "C=CCN(C=O)Cc1ccco1", "product": "C=CCN([CH]c1ccco1)C=O + [H]", "bond_dissociation_enthalpy_kj_per_mol": 352}
{"substituent": "H", "molecule": "C=CCN(C)C=O", "product": "[CH2]N(C=O)CC=C + [H]", "bond_dissociation_enthalpy_kj_per_mol": 391}
{"substituent": "hydroxymethyl", "molecule": "C=CCN(C=O)CCO", "product": "C=CCN([CH]CO)C=O + [H]", "bond_dissociation_enthalpy_kj_per_mol": 392}
{"substituent": "difluoromethyl", "molecule": "C=CCN(C=O)CC(F)F", "product": "C=CCN([CH]C(F)F)C=O + [H]", "bond_dissociation_enthalpy_kj_per_mol": 400}
{"substituent": "propargyl", "molecule": "C#CCCN(C=O)CC=C", "product": "C#CC[CH]N(C=O)CC=C + [H]", "bond_dissociation_enthalpy_kj_per_mol": 403}
{"substituent": "tert-butyl", "molecule": "C=CCN(C=O)CC(C)(C)C", "product": "C=CCN([CH]C(C)(C)C)C=O + [H]", "bond_dissociation_enthalpy_kj_per_mol": 407}
{"substituent": "fluoro", "molecule": "C=CCN(C=O)CF", "product": "C=CCN([CH]F)C=O + [H]", "bond_dissociation_enthalpy_kj_per_mol": 418}

{"substituent": "dimethylamino", "molecule": "CC(CN(C)C)O[N+](=O)[O-]", "product": "CC([CH]N(C)C)O[N+](=O)[O-] + [H]", "bond_dissociation_enthalpy_kj_per_mol": 378}
{"substituent": "formyl", "molecule": "CC(CC=O)O[N+](=O)[O-]", "product": "CC([CH]C=O)O[N+](=O)[O-] + [H]", "bond_dissociation_enthalpy_kj_per_mol": 388}
{"substituent": "methoxycarbonyl", "molecule": "COC(=O)CC(C)O[N+](=O)[O-]", "product": "COC(=O)[CH]C(C)O[N+](=O)[O-] + [H]", "bond_dissociation_enthalpy_kj_per_mol": 402}
{"substituent": "carboxy", "molecule": "CC(CC(=O)O)O[N+](=O)[O-]", "product": "CC([CH]C(=O)O)O[N+](=O)[O-] + [H]", "bond_dissociation_enthalpy_kj_per_mol": 402}
{"substituent": "acetoxy", "molecule": "CC(=O)OCC(C)O[N+](=O)[O-]", "product": "CC(=O)O[CH]C(C)O[N+](=O)[O-] + [H]", "bond_dissociation_enthalpy_kj_per_mol": 416}
{"substituent": "benzyl", "molecule": "CC(CCc1ccccc1)O[N+](=O)[O-]", "product": "CC([CH]Cc1ccccc1)O[N+](=O)[O-] + [H]", "bond_dissociation_enthalpy_kj_per_mol": 417}
{"substituent": "methylsulfonyl", "molecule": "CC(CS(C)(=O)=O)O[N+](=O)[O-]", "product": "CC([CH]S(C)(=O)=O)O[N+](=O)[O-] + [H]", "bond_dissociation_enthalpy_kj_per_mol": 421}
{"substituent": "H", "molecule": "CC(C)O[N+](=O)[O-]", "product": "[CH2]C(C)O[N+](=O)[O-] + [H]", "bond_dissociation_enthalpy_kj_per_mol": 430}